Enthalpies of isomers (calculated, isolated molecules, 298.15 K, ±0.2 kcal/mol)

C9H17FN2O2:

| isomer | relative enthalpy (kcal/mol) |
| --- | --- |
| COC(=O)[C@H]1CC[C@H](F)C[C@H](NN)C1 | 0.0 |
| COC(=O)[C@H]1CC[C@@H](F)C[C@@H](NN)C1 | 0.3 |
| COC(=O)[C@H]1CC[C@H](F)C[C@@H](NN)C1 | 0.4 |
| COC(=O)[C@H]1CC[C@@H](F)C[C@H](NN)C1 | 0.7 |

C6H11FS:

| isomer | relative enthalpy (kcal/mol) |
| --- | --- |
| F[C@@H]1CC[C@H](S)CC1 | 0.0 |
| F[C@@H]1CC[C@@H](S)CC1 | 0.2 |